Calculated positions (Å), a relaxed molecule. Atoms in the order of the SMILES, hydrogens last

## C=C[C@@H](O/C=C/c1ccncc1)N(C)C

31
C=C[C@@H](O/C=C/c1ccncc1)N(C)C
C 0.838 2.680 -1.388
C -0.201 1.870 -1.207
C -0.191 0.429 -1.643
O -1.134 -0.323 -0.834
C -0.788 -0.610 0.435
C 0.312 -0.222 1.099
C 0.605 -0.612 2.477
C 1.848 -0.295 3.027
C 2.141 -0.660 4.334
N 1.297 -1.313 5.134
C 0.104 -1.612 4.607
C -0.286 -1.291 3.316
N -0.519 0.263 -3.019
C -1.813 0.807 -3.399
C -0.374 -1.116 -3.458
H 1.747 2.327 -1.858
H 0.803 3.715 -1.082
H -1.109 2.221 -0.732
H 0.796 -0.013 -1.483
H -1.538 -1.241 0.892
H 1.041 0.419 0.624
H 2.586 0.233 2.437
H 3.106 -0.413 4.760
H -0.583 -2.138 5.260
H -1.278 -1.562 2.988
H -1.906 0.757 -4.482
H -2.649 0.258 -2.951
H -1.876 1.852 -3.102
H -1.127 -1.781 -3.023
H 0.615 -1.483 -3.183
H -0.464 -1.152 -4.543